**Bonds broken and formed (computed, isolated molecules, 298.15 K, bond dissociation enthalpies in kcal/mol, from a machine-learned potential, ±0.5 kcal/mol)**

COc1ccc(C2C=N2)cc1 + N -> COc1ccc(N)cc1 + C1=NC1
Broken: C-C in COc1ccc(C2C=N2)cc1 109.8, N-H in N 107.2
Formed: C-N in COc1ccc(N)cc1 103.2, C-H in C1=NC1 103.2
ΔH = 217.0 - 206.4 = 10.6 kcal/mol